Calculated proton affinities (isolated molecules, 298.15 K, machine-learned potential, ±2 kJ/mol)

CC(=O)OC1CC(CO)C(=O)O1

{"ion_formed": "CC(=O)OC1CC(CO)C(=[OH+])O1", "atom": "O", "proton_affinity_kj_per_mol": 869}
{"ion_formed": "CC(=O)OC1CC(C[OH2+])C(=O)O1", "atom": "O", "proton_affinity_kj_per_mol": 841}
{"ion_formed": "CC(=[OH+])OC1CC(CO)C(=O)O1", "atom": "O", "proton_affinity_kj_per_mol": 832}
{"ion_formed": "CC(=O)[OH+]C1CC(CO)C(=O)O1", "atom": "O", "proton_affinity_kj_per_mol": 803}

c1ccc(CC2CCN(C3CC3)C2)cc1

{"ion_formed": "c1ccc(CC2CC[NH+](C3CC3)C2)cc1", "atom": "N", "proton_affinity_kj_per_mol": 998}

C=CC(OC=Cc1ccccc1)N(C)C

{"ion_formed": "C=CC(OC=Cc1ccccc1)[NH+](C)C", "atom": "N", "proton_affinity_kj_per_mol": 949}

CC1(N)SC1(Cl)[N+](=O)[O-]

{"ion_formed": "CC1([NH3+])SC1(Cl)[N+](=O)[O-]", "atom": "N", "proton_affinity_kj_per_mol": 845}

CS(=O)CN

{"ion_formed": "CS(=[OH+])CN", "atom": "O", "proton_affinity_kj_per_mol": 907}
{"ion_formed": "CS(=O)C[NH3+]", "atom": "N", "proton_affinity_kj_per_mol": 894}

CC(C)c1cccc(C(=O)NCS)c1

{"ion_formed": "CC(C)c1cccc(C(=[OH+])NCS)c1", "atom": "O", "proton_affinity_kj_per_mol": 902}